**Calculated vibrations (isolated molecules, harmonic)**

Cc1ccc2cccc(C=O)c2c1, C12H10O

Vibrational wavenumbers, cm⁻¹: 69, 87, 130, 154, 188, 236, 289, 306, 404, 414, 416, 499, 502, 515, 542, 645, 658, 710, 742, 766, 795, 844, 891, 922, 928, 936, 982, 994, 1018, 1024, 1068, 1075, 1094, 1167, 1184, 1215, 1237, 1260, 1297, 1365, 1406, 1408, 1419, 1443, 1473, 1492, 1493, 1509, 1551, 1622, 1642, 1676, 1747, 2918, 3039, 3102, 3134, 3169, 3171, 3179, 3187, 3207, 3232
Zero-point energy: 483.2 kJ/mol
Entropy at 298.15 K (vibrations below 60 cm^-1 counted as 60): 424.3 J/(mol K)
Rotational constants (GHz): 1.158, 0.775, 0.465

C1COC[C@@H](CO[C@@H]2CCC[C@@H]3CNCO[C@@H]32)C1, C14H25NO3

Vibrational wavenumbers, cm⁻¹: 20, 28, 60, 77, 102, 128, 151, 174, 199, 216, 244, 262, 290, 308, 324, 352, 371, 417, 427, 451, 466, 490, 529, 562, 586, 626, 656, 710, 782, 790, 829, 867, 872, 889, 893, 900, 919, 931, 940, 952, 977, 997, 1000, 1018, 1022, 1046, 1055, 1062, 1081, 1102, 1110, 1131, 1145, 1152, 1166, 1173, 1186, 1191, 1197, 1208, 1216, 1237, 1251, 1258, 1263, 1282, 1300, 1312, 1314, 1330, 1336, 1338, 1348, 1353, 1359, 1378, 1381, 1382, 1385, 1388, 1392, 1406, 1408, 1416, 1425, 1429, 1440, 1484, 1486, 1494, 1494, 1498, 1501, 1504, 1505, 1512, 1518, 1530, 2939, 2949, 2954, 2968, 2970, 3006, 3017, 3019, 3020, 3027, 3030, 3035, 3038, 3045, 3056, 3070, 3076, 3084, 3089, 3098, 3106, 3107, 3109, 3134, 3551
Zero-point energy: 1023.7 kJ/mol
Entropy at 298.15 K (vibrations below 60 cm^-1 counted as 60): 541.8 J/(mol K)
Rotational constants (GHz): 0.924, 0.185, 0.164